Computed geometry (isolated molecules, Å, at the energy minimum)

21
C5H7F3N4S2
S 1.1318 -1.5091 0.9694
N 2.1822 -1.1242 -1.5189
H 1.3008 -1.7356 -3.9453
H 3.2221 -0.5111 -3.1837
H -3.3602 0.2759 2.9247
N -0.7955 -0.0877 0.0627
C -0.4153 -0.7310 1.1161
N 0.1204 -0.1506 -0.9636
N 1.2446 -0.7457 -3.7506
H 3.0682 -1.3510 -1.1024
H -2.6460 0.6525 1.3375
C -2.4410 0.5150 2.3958
C -1.8911 1.7986 2.9695
F -0.7258 2.1444 2.4268
H 0.3193 -0.5463 -3.3951
C 1.1667 -0.8600 -0.6488
S -1.3255 -0.8825 2.6044
F -2.7545 2.7978 2.7498
C 2.2244 -0.3607 -2.7779
H 2.0851 0.6983 -2.5618
F -1.7107 1.7129 4.2913

Structure: NCNc1nnc(SCC(F)(F)F)s1

29
C6H14BClN2O4S
O 0.8313 -0.9195 1.8652
N -2.5426 -0.5947 2.8522
Cl 1.5395 1.8886 -0.0605
C 0.6092 -0.6330 -0.6805
H -3.8382 -0.5125 1.2519
O 1.5227 -2.8088 0.3953
O -0.9033 1.8225 1.7286
H -0.5045 2.2232 -1.9743
C 0.1274 0.8002 -0.4395
S 1.4588 -1.4087 0.6728
N 3.0021 -0.8705 0.5907
B -0.9664 0.9190 0.7183
C 1.3131 -0.6411 -2.0409
H -1.7681 -0.0865 3.2559
C -3.0002 0.0389 1.6661
H -0.3035 -1.2356 -0.7196
H -1.3269 0.6607 -1.9795
H -0.0838 2.3233 1.7033
H -2.2316 -1.5375 2.6652
H 1.4529 1.2933 -3.0241
O -2.0219 0.0835 0.5961
C -0.3610 1.1524 -1.8469
H 0.2370 0.2504 -3.7420
H 1.1613 -1.5912 -2.5465
H 3.1816 -0.0899 1.2043
H -3.3028 1.0575 1.8951
C 0.6873 0.5538 -2.7996
H 3.6483 -1.6386 0.6976
H 2.3826 -0.4993 -1.9042

Structure: NCOB(O)[C@]1(Cl)CCC[C@H]1S(N)(=O)=O

29
C6H14BClN2O4S
O 1.0586 -3.0977 0.7483
N -3.3516 0.0442 1.1100
S 0.8737 -1.7462 1.1617
C 0.6284 0.1313 -2.3956
B -0.5795 1.0552 0.4182
C 0.9317 0.7758 -0.0706
C 0.6310 -1.1383 -1.5120
C -2.9434 0.8285 -0.0007
H 2.0009 -0.5223 2.6542
H 1.1574 -1.9772 -1.9581
O -0.8770 1.8029 1.5142
H 1.2594 0.0104 -3.2734
Cl 2.0767 1.6209 1.0581
N 1.9556 -1.4866 2.3545
O -1.5627 0.6362 -0.4077
C 1.1534 1.2748 -1.5082
H -2.8337 0.3020 1.9383
H 2.4061 -0.7784 -0.3150
O -0.3868 -1.2737 1.6465
H 2.8611 -1.8849 2.1534
H -0.0907 2.0824 1.9888
H -0.3819 0.3422 -2.7329
C 1.3211 -0.7002 -0.2129
H -0.3880 -1.4515 -1.2988
H -3.5249 0.5607 -0.8773
H -3.0846 1.8816 0.2299
H -3.1896 -0.9384 0.9411
H 0.6559 2.2252 -1.6934
H 2.2235 1.4211 -1.6607

Structure: NCOB(O)[C@]1(Cl)CCC[C@@H]1S(N)(=O)=O

50
C15H26BClFNO5
C 1.5081 3.5484 -0.3116
O -0.3373 -2.4342 0.1328
H -2.3149 1.9646 -1.0074
H 2.4207 0.6640 -1.9467
O -0.5823 4.0852 0.6132
H 3.2147 -3.4888 0.5219
O -3.4024 -0.2946 -0.3437
H 0.1029 1.5586 0.7798
O -1.9032 -0.2659 1.5526
H -3.2689 -1.2456 2.7250
C -0.3190 1.8166 -0.1993
C 1.2505 -4.2537 -0.0047
H -3.7501 -1.1212 -0.0061
C 2.0018 -1.8861 -0.2835
H 1.9976 3.0863 -2.3257
H 2.1991 -2.0984 -1.3382
C -2.3915 -1.4903 2.1276
C 2.2539 2.7211 -1.3315
H 1.9275 -2.9433 1.5771
C -1.8375 1.6634 -0.0674
C -1.9781 3.8733 0.7224
H 1.7551 -4.8352 -0.7784
H -2.4576 4.2078 -0.2021
H -2.3016 4.4635 1.5728
H 1.8124 3.2903 0.7066
C 2.1769 -3.1587 0.5363
H 2.7207 -1.1289 0.0220
H 3.3229 2.8745 -1.1856
C 0.0072 3.3153 -0.3737
H 0.9742 -4.9431 0.7924
N -1.4185 -2.1290 2.9403
H 0.1589 -3.3492 -1.6523
O -2.2837 2.5465 0.9869
H -0.8620 -4.2609 -0.5447
C 0.3883 0.9895 -1.2851
F 1.7925 4.8851 -0.4925
H 0.4587 -0.9290 -2.2173
C 0.0625 -0.5102 -1.2872
H 0.5244 -0.7576 0.8082
H 0.0459 1.3689 -2.2513
H -1.1036 -1.5152 3.6777
C 0.5750 -1.3468 -0.1098
H -0.6309 -2.3969 2.3655
H 2.2519 0.8939 -0.2159
C 0.0028 -3.6035 -0.5994
B -2.4026 0.2534 0.4079
C 1.8953 1.2464 -1.1875
H -2.6606 -2.1816 1.3289
H -1.0186 -0.6455 -1.3405
Cl -0.5778 3.8971 -2.0090

Structure: NCOB(O)[C@H]1OCO[C@]2(Cl)[C@@H]1[C@H](C[C@@H]1CCCCO1)CC[C@H]2F

28
C7H9BBrN5O5
N -0.9499 2.7375 0.9551
N 2.1517 0.6409 3.7005
H 2.3900 -1.1954 1.7740
O -0.2466 1.8893 -2.1043
H 3.0062 0.1216 3.7783
O -0.7678 3.7645 1.5724
H -1.6894 -1.0280 0.0506
C 1.0308 -0.3354 0.3539
C 1.7159 -0.3808 1.5528
N -2.3188 -2.1872 -1.5302
N 1.0334 -1.0997 -1.8786
B -0.6821 0.8959 -1.2811
H -2.8796 -2.1289 -2.3681
C -2.2728 -0.9277 -0.8641
H 2.1213 1.5123 4.2004
H -1.3941 -2.5003 -1.7930
C 0.0289 1.6281 1.1109
O 1.1718 -2.1542 -2.7532
H -3.2846 -0.6248 -0.6052
N 0.6720 1.6497 2.2612
H -0.8222 1.9861 -2.8662
Br 1.7082 -3.1303 -0.0911
C 1.5199 0.6503 2.4859
O -1.8906 2.5152 0.1980
C 1.2299 -1.3937 -0.6571
O -1.7224 0.1175 -1.6728
C 0.1255 0.7146 0.0774
H 1.0154 -1.7372 -3.6063

Structure: NCOB(O)c1c(/C(Br)=N/O)cc(N)nc1[N+](=O)[O-]

17
C3H7BN4O2
N -1.4170 0.8945 -1.5556
H 1.9397 -2.0886 0.4430
H -0.7542 0.9033 -2.3100
N -2.6328 1.4507 -1.7067
O -0.0569 -0.8211 1.5251
H -0.9230 -0.6508 1.9105
C -1.2664 0.3729 -0.3254
N 2.9554 -0.4026 1.0230
C 2.2581 -1.1361 0.0268
H 2.3844 -0.2606 1.8431
N -2.3891 0.5766 0.3614
B -0.0080 -0.3467 0.2528
H 3.2750 0.4905 0.6787
C -3.1814 1.2329 -0.5220
O 1.0916 -0.4702 -0.5202
H 2.9054 -1.3041 -0.8274
H -4.1808 1.5594 -0.2970

Structure: NCOB(O)c1ncn[nH]1